**Conformers (computed, isolated molecules, atoms numbered as in the SMILES, hydrogens last, from a machine-learned potential, ±0.4 kJ/mol)**

CC#C/C=C\C=C/C(C)(C)C:

conformer: shape | energy above the lowest (kJ/mol)
- 1: C4-C5-C6-C7 -180°; C6-C7-C8-C9 62° | 0.0
- 2: C4-C5-C6-C7 179°; C6-C7-C8-C9 124° | 1.5
- 3: C4-C5-C6-C7 179°; C6-C7-C8-C9 2° | 1.5

CC#C/C=C\C=C\C(C)(C)C:

- 1: C4-C5-C6-C7 180°; C6-C7-C8-C9 121° | 0.0
- 2: C4-C5-C6-C7 25°; C6-C7-C8-C9 121° | 14.5

C=Cc1cc(C(N)=O)cc([N+](=O)[O-])c1:

- 1: C1-C2-C3-C4 -173°; C4-C5-C6-N7 164°; C5-C6-N7-H19 -18°; C9-C10-N11-O12 0° | 0.0
- 2: C1-C2-C3-C4 -8°; C4-C5-C6-N7 -165°; C5-C6-N7-H19 17°; C9-C10-N11-O12 -180° | 0.2
- 3: C1-C2-C3-C4 172°; C4-C5-C6-N7 22°; C5-C6-N7-H19 173°; C9-C10-N11-O12 -2° | 4.3
- 4: C1-C2-C3-C4 -14°; C4-C5-C6-N7 -23°; C5-C6-N7-H19 -172°; C9-C10-N11-O12 0° | 4.4

COC(=O)[C@@]12C[C@H](Cl)CC[C@@H]1N2:

- 1: C1-O2-C3-O4 0°; O2-C3-C5-C6 -22°; hydrogen bond N12-H···O4 2.26 Å | 0.0
- 2: C1-O2-C3-O4 -2°; O2-C3-C5-C6 164° | 4.0
- 3: C1-O2-C3-O4 0°; O2-C3-C5-C6 -17°; hydrogen bond N12-H···O4 2.26 Å | 14.0
- 4: C1-O2-C3-O4 0°; O2-C3-C5-C6 -16° | 19.3

C[S@@](=O)COCCC#N:

- 1: C1-S2-C4-O5 -49°; S2-C4-O5-C6 -89°; C4-O5-C6-C7 99°; O5-C6-C7-C8 55° | 0.0
- 2: C1-S2-C4-O5 -57°; S2-C4-O5-C6 -86°; C4-O5-C6-C7 119°; O5-C6-C7-C8 172° | 3.6
- 3: C1-S2-C4-O5 176°; S2-C4-O5-C6 78°; C4-O5-C6-C7 167°; O5-C6-C7-C8 -64° | 6.5
- 4: C1-S2-C4-O5 -49°; S2-C4-O5-C6 -65°; C4-O5-C6-C7 -46°; O5-C6-C7-C8 -52° | 6.7
- 5: C1-S2-C4-O5 179°; S2-C4-O5-C6 86°; C4-O5-C6-C7 -177°; O5-C6-C7-C8 -176° | 8.4

COC[Si@@](C)(CCl)[C@@H]1C[C@@H]([C@@H](C)CNN)CN[C@@H]1C(N)=O:

- 1: C1-O2-C3-Si4 -175°; O2-C3-Si4-C5 63°; C3-Si4-C6-Cl7 -60°; C3-Si4-C8-C9 111°; C9-C10-C11-C12 63°; Si4 on C8 axial; C11 on C10 equatorial; C19 on C18 equatorial; hydrogen bond N17-H···O2 2.04 Å | 0.0
- 2: C1-O2-C3-Si4 174°; O2-C3-Si4-C5 177°; C3-Si4-C6-Cl7 -58°; C3-Si4-C8-C9 55°; C9-C10-C11-C12 -80°; Si4 on C8 axial; C11 on C10 equatorial; C19 on C18 equatorial; hydrogen bond N17-H···O2 2.07 Å | 9.1
- 3: C1-O2-C3-Si4 179°; O2-C3-Si4-C5 72°; C3-Si4-C6-Cl7 54°; C3-Si4-C8-C9 -108°; C9-C10-C11-C12 -75°; Si4 on C8 axial; C11 on C10 equatorial; C19 on C18 equatorial; hydrogen bond N20-H···O2 2.03 Å | 14.7
- 4: C1-O2-C3-Si4 110°; O2-C3-Si4-C5 -164°; C3-Si4-C6-Cl7 -66°; C3-Si4-C8-C9 -34°; C9-C10-C11-C12 74°; Si4 on C8 axial; C11 on C10 equatorial; C19 on C18 equatorial; hydrogen bond N15-H···O2 2.24 Å | 17.2
- 5: C1-O2-C3-Si4 180°; O2-C3-Si4-C5 -57°; C3-Si4-C6-Cl7 -164°; C3-Si4-C8-C9 -154°; C9-C10-C11-C12 65°; Si4 on C8 axial; C11 on C10 equatorial; C19 on C18 equatorial | 18.2